Computed bond lengths and angles of CC(=O)N[C@@H](O)[C@H](O)CF (isolated molecules, atoms numbered as in the SMILES, hydrogens last)

bond: length (Å)
C1-C2: 1.506
C2=O3: 1.226
C2-N4: 1.355
N4-C5: 1.459
C5-O6: 1.398
C5-C7: 1.538
C7-O8: 1.409
C7-C9: 1.513
C9-F10: 1.388

angle: value (degrees)
C1-C2-O3: 120.7
C1-C2-N4: 115.7
O3-C2-N4: 123.5
C2-N4-C5: 125.7
N4-C5-O6: 112.2
N4-C5-C7: 113.1
O6-C5-C7: 109.9
C5-C7-O8: 111.0
C5-C7-C9: 110.1
O8-C7-C9: 105.4
C7-C9-F10: 109.2